**Conformers of CO[C@H]1CO[C@H](C(C)=O)C1, calculated (isolated molecules, atoms numbered as in the SMILES, hydrogens last, ±0.4 kJ/mol)**

conformer: shape | relative energy (kJ/mol)
1: C1-O2-C3-C4 168°; O5-C6-C7-C8 22° | 0.00
2: C1-O2-C3-C4 79°; O5-C6-C7-C8 38° | 1.23
3: C1-O2-C3-C4 174°; O5-C6-C7-C8 50° | 3.87
4: C1-O2-C3-C4 71°; O5-C6-C7-C8 29° | 5.09
5: C1-O2-C3-C4 76°; O5-C6-C7-C8 159° | 6.81